**Computed reaction enthalpies from bond strengths (isolated molecules, 298.15 K, bond dissociation enthalpies in kcal/mol, machine-learned potential, ±0.6 kcal/mol)**

O=[N+]([O-])COc1cccc(Cc2ccccc2)c1 + chlorine (ClCl) -> O=[N+]([O-])COc1cccc(Cc2ccccc2)c1Cl + hydrogen chloride (Cl): ΔH -27.2 kcal/mol
  broken: C-H in O=[N+]([O-])COc1cccc(Cc2ccccc2)c1 111.8, Cl-Cl in chlorine (ClCl) 57.8
  formed: C-Cl in O=[N+]([O-])COc1cccc(Cc2ccccc2)c1Cl 93.8, H-Cl in hydrogen chloride (Cl) 103.0

NCCCN=O + bromine (BrBr) -> NCCBr + O=NCBr: ΔH -2.8 kcal/mol
  broken: C-C in NCCCN=O 60.5, Br-Br in bromine (BrBr) 46.0
  formed: C-Br in NCCBr 72.3, C-Br in O=NCBr 37.0